Calculated forces (±0.009 eV/Å), one bond to hydrogen stretched or pressed. Atoms in the order of the SMILES, hydrogens last

molecule,bond,relaxed length (Å),length (Å),"force on H, away from its neighbour (eV/Å)",energy above the relaxed shape (eV)
CC[C@@H](N)C(=O)NCCC(=O)O,N4–H20,1.02,1.12,-3.23,0.18
CC(C)C(=S)CS(C)(=O)=O,C8–H20,1.09,1.31,-4.08,0.54
F[C@@H](Br)Cc1ccco1,C8–H15,1.07,1.40,-5.07,1.10
COC/C=C(/C)F,C1–H8,1.10,1.21,-2.53,0.15
C#CC/C=C\[C@@H](OC=C)c1ccc(Cl)cc1,C16–H29,1.08,0.99,3.90,0.16
CN(/C=C/[SiH3])Cc1ccc(C(F)(F)F)cc1,Si5–H22,1.48,1.78,-2.80,0.52